# Deprotonation enthalpies of C=Cc1cccc(S(=O)(=O)NCC=O)c1, computed (gas phase, 298.15 K, ±0.03 eV)

| ion formed | atom | deprotonation enthalpy (eV) |
| --- | --- | --- |
| C=Cc1cccc(S(=O)(=O)[N-]CC=O)c1 | N | 14.534 |
| C=Cc1cccc(S(=O)(=O)N[CH-]C=O)c1 | C | 14.618 |